**Bond lengths and angles of C#C/C=C\C=N\CO, computed (isolated molecules, atoms numbered as in the SMILES, hydrogens last)**

bond	length (Å)
C1#C2	1.208
C2-C3	1.424
C3=C4	1.346
C4-C5	1.453
C5=N6	1.275
N6-C7	1.447
C7-O8	1.404
C1-H9	1.062
C3-H10	1.082
C4-H11	1.081
C5-H12	1.094
C7-H13	1.094
C7-H14	1.093
O8-H15	0.960

angle	value (degrees)
C1-C2-C3	178.2
C2-C3-C4	124.3
C3-C4-C5	123.5
C4-C5-N6	120.5
C5-N6-C7	116.9
N6-C7-O8	110.1